Vibrations of CS(=O)(=O)[C@H]1C[C@H]2CCCC[C@H]2[C@H]1/C=N/O, C11H19NO3S (calculated, gas phase, harmonic)

Frequencies (harmonic, cm-1): 48, 58, 66, 98, 136, 170, 187, 200, 208, 222, 248, 287, 298, 328, 337, 352, 357, 416, 421, 468, 481, 518, 547, 554, 582, 619, 717, 754, 783, 789, 832, 871, 875, 918, 926, 938, 971, 975, 977, 991, 1001, 1016, 1040, 1063, 1067, 1099, 1115, 1126, 1161, 1172, 1178, 1204, 1215, 1254, 1264, 1278, 1285, 1289, 1316, 1319, 1322, 1341, 1354, 1356, 1359, 1366, 1376, 1384, 1392, 1408, 1414, 1448, 1460, 1464, 1488, 1494, 1497, 1504, 1518, 1692, 3007, 3014, 3025, 3032, 3036, 3040, 3059, 3063, 3066, 3068, 3077, 3079, 3081, 3088, 3128, 3151, 3166, 3182, 3841
Zero-point energy: 188.5 kcal/mol
Entropy at 298.15 K (vibrations below 60 cm^-1 counted as 60): 520.6 J/(mol K)
Rotational constants (GHz): 0.632, 0.401, 0.297